**Reaction enthalpies from bond strengths, computed (isolated molecules, 298.15 K, bond dissociation enthalpies in kcal/mol, machine-learned potential, ±0.5 kcal/mol)**

[N-]=[N+]=CCc1cccs1 + hydrogen sulfide, S → 2-mercaptothiophene, Sc1cccs1 + CC=[N+]=[N-]; broken C-C in [N-]=[N+]=CCc1cccs1 89.0, S-H in hydrogen sulfide, S 90.9; formed C-S in 2-mercaptothiophene, Sc1cccs1 91.9, C-H in CC=[N+]=[N-] 83.2; ΔH 179.9 - 175.1 = 4.8 kcal/mol